Enthalpies of isomers (calculated, gas phase, 298.15 K, machine-learned potential, ±1.2 kJ/mol)

C15H19NSi:

| isomer | ΔH relative to the lowest isomer listed (kJ/mol) |
| --- | --- |
| C[Si](C)(C)/C(=C/c1ccc(C#N)cc1)C1CC1 | 0.0 |
| C[Si](C)(C)/C(=C\c1ccc(C#N)cc1)C1CC1 | 4.2 |

C14H17NO:

| isomer | ΔH relative to the lowest isomer listed (kJ/mol) |
| --- | --- |
| CC(=O)N/C=C\c1cccc(C2CCC2)c1 | 0.0 |
| CC(=O)N/C=C/c1cccc(C2CCC2)c1 | 0.4 |

C6H10BrN:

| isomer | ΔH relative to the lowest isomer listed (kJ/mol) |
| --- | --- |
| CC(C)[C@H](C#N)CBr | 0.0 |
| CC#CC[C@H](Br)CN | 141.6 |
| NC/C=C(\Br)C1CC1 | 142.3 |

C7H9NO:

| isomer | ΔH relative to the lowest isomer listed (kJ/mol) |
| --- | --- |
| C=CCOC/C=C/C#N | 0.0 |
| C=C[C@H](OC#N)C(=C)C | 16.3 |
| C=CCO[C@H](C#N)C=C | 16.5 |
| C=CC[C@H](C=C)OC#N | 24.1 |
| C=C[C@H](OC#N)C1CC1 | 47.9 |
| C#C[C@H](C=C)OC(C)=N | 70.3 |
| C=C[C@H](C#CC)OC=N | 76.4 |
| C#CC[C@H](C=C)OC=N | 76.7 |

C8H13F3N4O2S:

| isomer | ΔH relative to the lowest isomer listed (kJ/mol) |
| --- | --- |
| C[C@H]1N[C@H](C(F)(F)F)[C@@H]2[C@H](N1)SCN[C@H]2[N+](=O)[O-] | 0.0 |
| C[C@H]1N[C@H](C(F)(F)F)[C@H]2[C@@H]([N+](=O)[O-])NCS[C@H]2N1 | 9.9 |
| C[C@H]1N[C@H](C(F)(F)F)[C@@H]2[C@@H]([N+](=O)[O-])NCS[C@H]2N1 | 14.3 |
| C[C@H]1N[C@H](C(F)(F)F)[C@H]2[C@H](N1)SCN[C@H]2[N+](=O)[O-] | 29.2 |

C10H10F3N3O3:

| isomer | ΔH relative to the lowest isomer listed (kJ/mol) |
| --- | --- |
| O=C(O)/C(=N/[C@H]1CC[C@H](F)C1)C(F)(F)c1ncno1 | 0.0 |
| O=C(O)/C(=N\[C@H]1CC[C@H](F)C1)C(F)(F)c1ncno1 | 0.3 |
| O=C(O)/C(=N\[C@H]1CC[C@@H](F)C1)C(F)(F)c1ncno1 | 4.2 |
| O=C(O)/C(=N/[C@H]1CC[C@@H](F)C1)C(F)(F)c1ncno1 | 4.6 |

C10H14O3:

| isomer | ΔH relative to the lowest isomer listed (kJ/mol) |
| --- | --- |
| CC(=O)[C@H]1CCC(=O)[C@H](C(C)=O)C1 | 0.0 |
| CC(=O)[C@H]1CCC(=O)[C@@H](C(C)=O)C1 | 3.8 |

C6H14N2O2S:

| isomer | ΔH relative to the lowest isomer listed (kJ/mol) |
| --- | --- |
| CS(=O)(=O)[C@H]1CCC[C@@H](N)N1 | 0.0 |
| CS(=O)(=O)[C@H]1CCC[C@H](N)N1 | 5.3 |